**Bond dissociation enthalpies (calculated, gas phase, 298.15 K, ±0.5 kcal/mol)**

COC=CS(C)=O:

bond	radicals formed	bond dissociation enthalpy (kcal/mol)
C-S	COC=C[S]=O + [CH3] (methyl radical)	50.6
C-O	[CH3] (methyl radical) + CS(=O)C=C[O]	64.1
C-S	[CH]=COC + C[S]=O	65.8
C-H	[CH2]OC=CS(C)=O + [H] (hydrogen atom)	98.9
C-O	C[O] (methoxy radical) + [CH]=CS(C)=O	100.6
C-H	[CH2]S(=O)C=COC + [H] (hydrogen atom)	101.6
C-H	COC=[C]S(C)=O + [H] (hydrogen atom)	107.4
C-H	CO[C]=CS(C)=O + [H] (hydrogen atom)	109.9

Nc1nc(=O)[nH]cc1Cl:

bond	radicals formed	bond dissociation enthalpy (kcal/mol)
C-Cl	Nc1[c]c[nH]c(=O)n1 + [Cl] (chlorine atom)	98.1
N-H	NC1=NC(=O)[N]C=C1Cl + [H] (hydrogen atom)	99.2
N-H	[NH]c1nc(=O)[nH]cc1Cl + [H] (hydrogen atom)	108.9
C-N	[NH2] (amino radical) + O=c1n[c]c(Cl)c[nH]1	109.7
C-H	Nc1nc(=O)[nH][c]c1Cl + [H] (hydrogen atom)	113.8

CCCC=CCOS(=O)(=O)O:

bond	radicals formed	bond dissociation enthalpy (kcal/mol)
C-C	[CH2]C (ethyl radical) + [CH2]C=CCOS(=O)(=O)O	74.4
C-O	[CH2]C=CCCC + [O]S(=O)(=O)O	76.1
O-S	CCCC=CC[O] + O=[S](=O)O	85.6
C-H	CCCC=C[CH]OS(=O)(=O)O + [H] (hydrogen atom)	86.0
C-H	CC[CH]C=CCOS(=O)(=O)O + [H] (hydrogen atom)	86.8
C-C	[CH3] (methyl radical) + [CH2]CC=CCOS(=O)(=O)O	90.3
O-S	CCCC=CCO[S](=O)=O + [OH] (hydroxyl radical)	92.6
C-H	C[CH]CC=CCOS(=O)(=O)O + [H] (hydrogen atom)	99.4
C-H	[CH2]CCC=CCOS(=O)(=O)O + [H] (hydrogen atom)	100.1
C-C	[CH2]CC + [CH]=CCOS(=O)(=O)O	102.5
C-C	[CH]=CCCC + [CH2]OS(=O)(=O)O	103.5
C-H	CCC[C]=CCOS(=O)(=O)O + [H] (hydrogen atom)	107.4
O-H	CCCC=CCOS([O])(=O)=O + [H] (hydrogen atom)	109.1
C-H	CCCC=[C]COS(=O)(=O)O + [H] (hydrogen atom)	109.7

C=CC=CC=CC1CCC1:

bond	radicals formed	bond dissociation enthalpy (kcal/mol)
C-H	C=CC=CC=C[C]1CCC1 + [H] (hydrogen atom)	77.1
C-H	C=CC=C[C]=CC1CCC1 + [H] (hydrogen atom)	97.1
C-H	C=[C]C=CC=CC1CCC1 + [H] (hydrogen atom)	97.3
C-H	C=CC=CC=CC1C[CH]C1 + [H] (hydrogen atom)	100.3
C-H	C=CC=CC=CC1[CH]CC1 + [H] (hydrogen atom)	100.6
C-C	[CH]=CC=CC=C + [CH]1CCC1	103.4
C-H	C=CC=[C]C=CC1CCC1 + [H] (hydrogen atom)	103.5
C-H	C=C[C]=CC=CC1CCC1 + [H] (hydrogen atom)	103.8
C-H	C=CC=CC=[C]C1CCC1 + [H] (hydrogen atom)	109.1
C-H	[CH]=CC=CC=CC1CCC1 + [H] (hydrogen atom)	112.5
C-C	[CH]=C (vinyl radical) + [CH]=CC=CC1CCC1	118.2
C-C	[CH]=CC=C + [CH]=CC1CCC1	118.6

CN(C)c1nc(CO)cs1:

bond	radicals formed	bond dissociation enthalpy (kcal/mol)
C-N	[CH3] (methyl radical) + C[N]c1nc(CO)cs1	69.8
C-H	CN(C)c1nc([CH]O)cs1 + [H] (hydrogen atom)	81.2
C-O	[CH2]c1csc(N(C)C)n1 + [OH] (hydroxyl radical)	81.7
C-H	[CH2]N(C)c1nc(CO)cs1 + [H] (hydrogen atom)	91.4
C-N	C[N]C + OCc1cs[c]n1	100.2
C-C	CN(C)c1n[c]cs1 + [CH2]O	102.9
O-H	CN(C)c1nc(C[O])cs1 + [H] (hydrogen atom)	105.6
C-H	CN(C)c1nc(CO)[c]s1 + [H] (hydrogen atom)	118.9

Cc1cccc2ccc(C(C)(C)C)cc12:

bond	radicals formed	bond dissociation enthalpy (kcal/mol)
C-C	C[C](C)c1ccc2cccc(C)c2c1 + [CH3] (methyl radical)	75.3
C-H	[CH2]c1cccc2ccc(C(C)(C)C)cc12 + [H] (hydrogen atom)	88.8
C-C	Cc1cccc2cc[c]cc12 + C[C](C)C (tert-butyl radical)	98.8
C-H	[CH2]C(C)(C)c1ccc2cccc(C)c2c1 + [H] (hydrogen atom)	102.2
C-C	[CH3] (methyl radical) + CC(C)(C)c1ccc2ccc[c]c2c1	103.5
C-H	Cc1cccc2ccc(C(C)(C)C)[c]c12 + [H] (hydrogen atom)	110.8
C-H	Cc1cccc2c[c]c(C(C)(C)C)cc12 + [H] (hydrogen atom)	111.4
C-H	Cc1[c]ccc2ccc(C(C)(C)C)cc12 + [H] (hydrogen atom)	112.5
C-H	Cc1c[c]cc2ccc(C(C)(C)C)cc12 + [H] (hydrogen atom)	112.6
C-H	Cc1cccc2[c]cc(C(C)(C)C)cc12 + [H] (hydrogen atom)	112.6
C-H	Cc1cc[c]c2ccc(C(C)(C)C)cc12 + [H] (hydrogen atom)	113.2